Electron affinities of radicals, computed (isolated molecules, 298.15 K, machine-learned potential, ±0.5 kcal/mol)

radical,anion,electron affinity (kcal/mol)
N#C[C](O)Cc1cccs1,N#C[C-](O)Cc1cccs1,32.6
N#CC([O])Cc1cccs1,N#CC([O-])Cc1cccs1,73.7